**Conformers (computed, isolated molecules, atoms numbered as in the SMILES, hydrogens last, ±0.1 kcal/mol)**

C[C@H](CC#N)Cc1ccccc1

conformer	shape	energy above the lowest (kcal/mol)
1	C1-C2-C3-C4 -64°; C1-C2-C6-C7 -179°; C2-C6-C7-C8 -105°	0.00
2	C1-C2-C3-C4 177°; C1-C2-C6-C7 65°; C2-C6-C7-C8 -87°	0.74
3	C1-C2-C3-C4 61°; C1-C2-C6-C7 -177°; C2-C6-C7-C8 -109°	0.92
4	C1-C2-C3-C4 -63°; C1-C2-C6-C7 -63°; C2-C6-C7-C8 -76°	1.16
5	C1-C2-C3-C4 61°; C1-C2-C6-C7 -62°; C2-C6-C7-C8 -71°	1.41

C[C@H](CC(=O)O)C(C)(C)C

conformer	shape	energy above the lowest (kcal/mol)
1	C1-C2-C3-C4 71°; C2-C3-C4-O5 21°; C3-C4-O6-H17 -177°; C1-C2-C7-C8 -170°	0.00
2	C1-C2-C3-C4 64°; C2-C3-C4-O5 -112°; C3-C4-O6-H17 -179°; C1-C2-C7-C8 70°	0.50
3	C1-C2-C3-C4 150°; C2-C3-C4-O5 -31°; C3-C4-O6-H17 177°; C1-C2-C7-C8 -68°	0.51
4	C1-C2-C3-C4 155°; C2-C3-C4-O5 137°; C3-C4-O6-H17 -177°; C1-C2-C7-C8 -68°	1.31
5	C1-C2-C3-C4 -71°; C2-C3-C4-O5 -108°; C3-C4-O6-H17 180°; C1-C2-C7-C8 -68°	2.03

C[C@H](CC(=O)O)N(C)C

conformer	shape	energy above the lowest (kcal/mol)
1	C1-C2-C3-C4 172°; C2-C3-C4-O5 -143°; C3-C4-O6-H16 -4°; C1-C2-N7-C8 48°; hydrogen bond O6-H···N7 1.74 Å	0.00
2	C1-C2-C3-C4 -174°; C2-C3-C4-O5 118°; C3-C4-O6-H16 178°; C1-C2-N7-C8 55°	2.18
3	C1-C2-C3-C4 175°; C2-C3-C4-O5 -57°; C3-C4-O6-H16 -179°; C1-C2-N7-C8 49°	2.35
4	C1-C2-C3-C4 71°; C2-C3-C4-O5 13°; C3-C4-O6-H16 -178°; C1-C2-N7-C8 54°	2.63
5	C1-C2-C3-C4 71°; C2-C3-C4-O5 22°; C3-C4-O6-H16 -178°; C1-C2-N7-C8 -162°	2.88